**Conformers, computed (gas phase, atoms numbered as in the SMILES, hydrogens last, from a machine-learned potential, ±0.4 kJ/mol)**

O=CN1CC[C@@H](C(=O)O)C1:

| conformer | shape | relative energy (kJ/mol) |
| --- | --- | --- |
| 1 | O1-C2-N3-C4 178°; C5-C6-C7-O8 5°; C6-C7-O9-H17 -179° | 0.0 |
| 2 | O1-C2-N3-C4 -5°; C5-C6-C7-O8 99°; C6-C7-O9-H17 178° | 0.9 |
| 3 | O1-C2-N3-C4 10°; C5-C6-C7-O8 115°; C6-C7-O9-H17 180° | 1.3 |
| 4 | O1-C2-N3-C4 6°; C5-C6-C7-O8 -5°; C6-C7-O9-H17 180° | 1.3 |
| 5 | O1-C2-N3-C4 -175°; C5-C6-C7-O8 8°; C6-C7-O9-H17 -178° | 1.9 |

19
O=CN1CC[C@@H](C(=O)O)C1 conformer 1, 0.0 kJ/mol
O -2.84 0.93 1.44
C -1.65 1.06 1.64
N -0.69 0.70 0.77
C 0.75 0.87 0.98
C 1.31 0.73 -0.44
C 0.35 -0.25 -1.10
C 0.68 -1.68 -0.74
O 1.52 -2.03 0.05
O -0.10 -2.55 -1.40
C -1.03 0.15 -0.54
H -1.25 1.48 2.58
H 0.96 1.84 1.42
H 1.14 0.08 1.62
H 2.33 0.38 -0.44
H 1.25 1.69 -0.96
H 0.34 -0.18 -2.19
H 0.15 -3.43 -1.10
H -1.50 0.91 -1.16
H -1.72 -0.68 -0.44

19
O=CN1CC[C@@H](C(=O)O)C1 conformer 2, 0.9 kJ/mol
O -3.15 1.84 0.40
C -2.45 0.98 0.89
N -1.21 0.68 0.46
C -0.65 1.32 -0.73
C 0.71 0.63 -0.89
C 0.48 -0.75 -0.24
C 1.77 -1.42 0.11
O 2.28 -1.45 1.20
O 2.35 -1.99 -0.97
C -0.38 -0.41 0.97
H -2.76 0.37 1.75
H -0.57 2.39 -0.60
H -1.30 1.13 -1.59
H 1.04 0.57 -1.92
H 1.47 1.17 -0.31
H -0.07 -1.38 -0.94
H 3.18 -2.36 -0.68
H -1.00 -1.24 1.30
H 0.25 -0.09 1.79

19
O=CN1CC[C@@H](C(=O)O)C1 conformer 3, 1.3 kJ/mol
O -0.77 -0.81 3.11
C 0.08 -1.02 2.27
N -0.13 -0.92 0.94
C -1.35 -0.31 0.43
C -1.06 -0.11 -1.05
C 0.47 0.05 -1.09
C 0.88 1.45 -0.70
O 1.52 1.76 0.27
O 0.44 2.36 -1.60
C 0.94 -0.96 -0.06
H 1.11 -1.33 2.52
H -2.21 -0.96 0.61
H -1.54 0.63 0.95
H -1.58 0.74 -1.48
H -1.33 -1.00 -1.62
H 0.87 -0.14 -2.09
H 0.74 3.22 -1.28
H 1.89 -0.70 0.39
H 1.01 -1.95 -0.51

19
O=CN1CC[C@@H](C(=O)O)C1 conformer 4, 1.3 kJ/mol
O -1.66 -2.27 -1.73
C -1.31 -1.10 -1.73
N -0.98 -0.41 -0.62
C -0.88 -1.06 0.69
C -0.29 0.04 1.58
C 0.45 0.95 0.60
C 1.81 0.39 0.25
O 2.31 -0.59 0.72
O 2.42 1.14 -0.69
C -0.48 0.95 -0.61
H -1.25 -0.50 -2.65
H -1.85 -1.40 1.03
H -0.22 -1.92 0.61
H 0.37 -0.37 2.35
H -1.08 0.61 2.06
H 0.61 1.96 0.98
H 3.28 0.72 -0.86
H -1.28 1.67 -0.45
H 0.03 1.20 -1.54

COC(=O)c1cc(F)cnc1[N+](=O)[O-]:

| conformer | shape | relative energy (kJ/mol) |
| --- | --- | --- |
| 1 | C1-O2-C3-O4 -4°; O2-C3-C5-C6 154°; N10-C11-N12-O13 -67° | 0.0 |
| 2 | C1-O2-C3-O4 0°; O2-C3-C5-C6 16°; N10-C11-N12-O13 75° | 4.2 |

19
COC(=O)c1cc(F)cnc1[N+](=O)[O-] conformer 1, 0.0 kJ/mol
C -0.53 2.76 1.66
O -0.60 1.55 0.89
C 0.57 1.08 0.48
O 1.63 1.61 0.66
C 0.42 -0.20 -0.28
C 1.40 -0.52 -1.21
C 1.25 -1.68 -1.94
F 2.17 -2.02 -2.84
C 0.16 -2.50 -1.74
N -0.78 -2.21 -0.84
C -0.63 -1.11 -0.15
N -1.67 -0.91 0.88
O -2.80 -0.71 0.50
O -1.30 -1.00 2.04
H -1.56 3.01 1.90
H -0.06 3.54 1.09
H 0.04 2.58 2.57
H 2.25 0.14 -1.35
H 0.04 -3.41 -2.32

19
COC(=O)c1cc(F)cnc1[N+](=O)[O-] conformer 2, 4.2 kJ/mol
C 3.25 0.76 -0.47
O 1.99 0.09 -0.59
C 1.03 0.62 0.18
O 1.17 1.56 0.91
C -0.25 -0.13 0.04
C -0.30 -1.40 -0.53
C -1.51 -2.05 -0.57
F -1.60 -3.27 -1.10
C -2.66 -1.45 -0.07
N -2.62 -0.23 0.46
C -1.46 0.38 0.50
N -1.54 1.74 1.07
O -1.68 1.83 2.28
O -1.49 2.66 0.27
H 3.93 0.21 -1.12
H 3.60 0.73 0.56
H 3.16 1.79 -0.79
H 0.60 -1.87 -0.91
H -3.61 -1.96 -0.11

CS(=O)(=O)N1CCN(CO)CC1:

| conformer | shape | relative energy (kJ/mol) |
| --- | --- | --- |
| 1 | C1-S2-N5-C6 -70°; C7-N8-C9-O10 167°; N8-C9-O10-H22 -55°; S2 on N5 equatorial; C9 on N8 equatorial | 0.0 |
| 2 | C1-S2-N5-C6 91°; C7-N8-C9-O10 -70°; N8-C9-O10-H22 -54°; S2 on N5 axial; C9 on N8 equatorial | 6.4 |
| 3 | C1-S2-N5-C6 -85°; C7-N8-C9-O10 -69°; N8-C9-O10-H22 -54°; S2 on N5 equatorial; C9 on N8 equatorial | 6.4 |
| 4 | C1-S2-N5-C6 -85°; C7-N8-C9-O10 61°; N8-C9-O10-H22 79°; S2 on N5 equatorial; C9 on N8 equatorial | 6.6 |
| 5 | C1-S2-N5-C6 -86°; C7-N8-C9-O10 64°; N8-C9-O10-H22 178°; S2 on N5 equatorial; C9 on N8 equatorial | 9.5 |

CC(C)COC(=O)c1cccc(C=O)c1:

| conformer | shape | relative energy (kJ/mol) |
| --- | --- | --- |
| 1 | C1-C2-C4-O5 179°; C2-C4-O5-C6 -84°; C4-O5-C6-O7 -2°; O5-C6-C8-C9 -2°; C11-C12-C13-O14 0° | 0.0 |
| 2 | C1-C2-C4-O5 -58°; C2-C4-O5-C6 -84°; C4-O5-C6-O7 -1°; O5-C6-C8-C9 178°; C11-C12-C13-O14 0° | 0.1 |
| 3 | C1-C2-C4-O5 -175°; C2-C4-O5-C6 -179°; C4-O5-C6-O7 0°; O5-C6-C8-C9 0°; C11-C12-C13-O14 0° | 0.2 |
| 4 | C1-C2-C4-O5 -63°; C2-C4-O5-C6 180°; C4-O5-C6-O7 0°; O5-C6-C8-C9 0°; C11-C12-C13-O14 -1° | 1.2 |
| 5 | C1-C2-C4-O5 62°; C2-C4-O5-C6 179°; C4-O5-C6-O7 0°; O5-C6-C8-C9 178°; C11-C12-C13-O14 0° | 1.3 |